Calculated positions (Å), relaxed molecules. Atoms in the order of the SMILES, hydrogens last

atom,x (Å),y (Å),z (Å)
F1,-0.787,-2.207,6.293
C2,-0.787,-1.878,4.991
C3,-1.992,-1.623,4.365
C4,-1.977,-1.283,3.016
C5,-0.777,-1.196,2.308
C6,-0.787,-0.822,0.900
C7,0.158,-0.578,-0.029
C8,-0.843,-0.277,-1.125
C9,-0.828,1.139,-1.689
C10,0.439,1.421,-2.448
C11,1.545,1.975,-1.802
C12,2.738,2.184,-2.485
C13,2.842,1.842,-3.829
C14,1.746,1.291,-4.484
C15,0.555,1.082,-3.796
C16,-1.940,-0.565,-0.049
C17,0.421,-1.467,2.979
C18,0.424,-1.808,4.322
H19,-2.912,-1.689,4.925
H20,-2.910,-1.077,2.508
H21,1.239,-0.583,-0.019
H22,-0.837,-1.003,-1.943
H23,-0.927,1.846,-0.861
H24,-1.693,1.274,-2.342
H25,1.466,2.246,-0.757
H26,3.583,2.620,-1.970
H27,3.767,2.008,-4.362
H28,1.816,1.028,-5.529
H29,-0.297,0.658,-4.312
H30,-2.578,-1.425,-0.256
H31,-2.564,0.298,0.189
H32,1.356,-1.410,2.439
H33,1.341,-2.021,4.852

Bonds of each atom but hydrogen, with their lengths:
F1: C2 1.343
C2: F1 1.343, C3 1.382, C18 1.385
C3: C2 1.382, C4 1.391, H19 1.079
C4: C3 1.391, C5 1.396, H20 1.082
C5: C4 1.396, C6 1.457, C17 1.400
C6: C5 1.457, C7 1.347, C16 1.515
C7: C6 1.347, C8 1.515, H21 1.081
C8: C7 1.515, C9 1.524, C16 1.563, H22 1.094
C9: C8 1.524, C10 1.504, H23 1.093, H24 1.092
C10: C9 1.504, C11 1.396, C15 1.395
C11: C10 1.396, C12 1.390, H25 1.082
C12: C11 1.390, C13 1.391, H26 1.081
C13: C12 1.391, C14 1.391, H27 1.080
C14: C13 1.391, C15 1.391, H28 1.080
C15: C10 1.395, C14 1.391, H29 1.083
C16: C6 1.515, C8 1.563, H30 1.091, H31 1.091
C17: C5 1.400, C18 1.386, H32 1.081
C18: C2 1.385, C17 1.386, H33 1.080

Double bond: C6=C7
Aromatic bonds: C2:C3, C2:C18, C3:C4, C4:C5, C5:C17, C10:C11, C10:C15, C11:C12, C12:C13, C13:C14, C14:C15, C17:C18

C8 [C@H]: H22, C9, C16 anticlockwise seen from C7

SMILES: Fc1ccc(C2=C[C@H](Cc3ccccc3)C2)cc1

---

atom,x (Å),y (Å),z (Å)
C1,2.982,1.892,1.252
C2,1.807,1.773,0.635
C3,1.647,1.226,-0.751
C4,0.855,-0.079,-0.782
C5,-0.615,0.131,-0.477
O6,-1.077,1.241,-0.260
N7,-1.422,-0.977,-0.485
C8,-0.910,-2.331,-0.411
C9,-2.782,-0.778,-0.053
S10,-2.989,-0.709,1.758
H11,3.905,1.604,0.764
H12,3.054,2.289,2.253
H13,0.898,2.074,1.139
H14,2.633,1.045,-1.182
H15,1.136,1.959,-1.376
H16,1.276,-0.784,-0.063
H17,0.939,-0.547,-1.766
H18,0.012,-2.422,-0.973
H19,-1.640,-3.007,-0.854
H20,-0.734,-2.638,0.622
H21,-3.156,0.146,-0.476
H22,-3.388,-1.614,-0.392
H23,-2.436,0.504,1.878

Bonds of each atom but hydrogen, with their lengths:
C1: C2 1.332, H11 1.083, H12 1.079
C2: C1 1.332, C3 1.499, H13 1.082
C3: C2 1.499, C4 1.527, H14 1.091, H15 1.090
C4: C3 1.527, C5 1.516, H16 1.091, H17 1.093
C5: C4 1.516, O6 1.222, N7 1.371
O6: C5 1.222
N7: C5 1.371, C8 1.449, C9 1.441
C8: N7 1.449, H18 1.084, H19 1.089, H20 1.092
C9: N7 1.441, S10 1.824, H21 1.083, H22 1.087
S10: C9 1.824, H23 1.338

Double bonds: C1=C2, C5=O6

SMILES: C=CCCC(=O)N(C)CS

---

atom,x (Å),y (Å),z (Å)
C1,-3.954,1.405,0.508
C2,-3.071,2.171,0.222
C3,-2.005,3.105,-0.121
C4,-0.773,2.471,-0.697
O5,0.157,3.371,-0.980
C6,-0.607,1.141,-0.914
C7,0.624,0.648,-1.485
O8,1.562,1.399,-1.785
C9,0.770,-0.846,-1.674
C10,1.053,-1.502,-0.345
C11,2.261,-1.251,0.309
C12,2.533,-1.822,1.544
C13,1.585,-2.651,2.131
Cl14,1.919,-3.365,3.672
C15,0.378,-2.915,1.503
C16,0.119,-2.334,0.266
H17,-4.738,0.736,0.764
H18,-2.366,3.838,-0.845
H19,-1.703,3.671,0.761
H20,0.923,2.860,-1.352
H21,-1.400,0.459,-0.655
H22,1.590,-1.013,-2.371
H23,-0.148,-1.251,-2.099
H24,2.990,-0.596,-0.150
H25,3.467,-1.630,2.051
H26,-0.345,-3.563,1.973
H27,-0.822,-2.537,-0.229

Bonds of each atom but hydrogen, with their lengths:
C1: C2 1.203, H17 1.062
C2: C1 1.203, C3 1.458
C3: C2 1.458, C4 1.501, H18 1.092, H19 1.091
C4: C3 1.501, O5 1.325, C6 1.358
O5: C4 1.325, H20 0.993
C6: C4 1.358, C7 1.444, H21 1.078
C7: C6 1.444, O8 1.238, C9 1.513
O8: C7 1.238
C9: C7 1.513, C10 1.509, H22 1.089, H23 1.090
C10: C9 1.509, C11 1.396, C16 1.392
C11: C10 1.396, C12 1.388, H24 1.082
C12: C11 1.388, C13 1.389, H25 1.080
C13: C12 1.389, Cl14 1.731, C15 1.386
Cl14: C13 1.731
C15: C13 1.386, C16 1.391, H26 1.079
C16: C10 1.392, C15 1.391, H27 1.082

Double bonds: C4=C6, C7=O8
Triple bond: C1#C2
Aromatic bonds: C10:C11, C10:C16, C11:C12, C12:C13, C13:C15, C15:C16

C4=C6 Z: O5 and C7 on the same side

SMILES: C#CC/C(O)=C/C(=O)Cc1ccc(Cl)cc1

---

atom,x (Å),y (Å),z (Å)
N1,0.362,-1.070,-4.722
C2,0.332,-0.727,-3.369
C3,-0.797,-0.998,-2.590
C4,-0.807,-0.716,-1.235
C5,0.310,-0.161,-0.598
C6,0.356,0.126,0.838
C7,-0.508,-0.312,1.762
C8,-0.449,0.014,3.204
C9,-1.222,1.199,3.735
C10,0.282,1.221,3.711
C11,1.426,0.116,-1.390
C12,1.446,-0.162,-2.750
H13,-0.543,-1.089,-5.163
H14,1.022,-0.542,-5.268
H15,-1.674,-1.429,-3.057
H16,-1.704,-0.918,-0.668
H17,1.194,0.734,1.162
H18,-1.324,-0.961,1.462
H19,-0.445,-0.847,3.861
H20,-1.718,1.098,4.687
H21,-1.736,1.809,3.007
H22,0.755,1.867,2.988
H23,0.804,1.133,4.652
H24,2.303,0.555,-0.930
H25,2.330,0.058,-3.334

Bonds of each atom but hydrogen, with their lengths:
N1: C2 1.396, H13 1.007, H14 1.006
C2: N1 1.396, C3 1.398, C12 1.394
C3: C2 1.398, C4 1.384, H15 1.083
C4: C3 1.384, C5 1.401, H16 1.080
C5: C4 1.401, C6 1.465, C11 1.396
C6: C5 1.465, C7 1.339, H17 1.085
C7: C6 1.339, C8 1.480, H18 1.085
C8: C7 1.480, C9 1.511, C10 1.499, H19 1.083
C9: C8 1.511, C10 1.504, H20 1.078, H21 1.080
C10: C8 1.499, C9 1.504, H22 1.079, H23 1.080
C11: C5 1.396, C12 1.388, H24 1.083
C12: C2 1.394, C11 1.388, H25 1.082

Double bond: C6=C7
Aromatic bonds: C2:C3, C2:C12, C3:C4, C4:C5, C5:C11, C11:C12

C6=C7 E: C5 and C8 on opposite sides

SMILES: Nc1ccc(/C=C/C2CC2)cc1

---

atom,x (Å),y (Å),z (Å)
C1,0.764,1.784,0.367
C2,0.276,0.739,-0.610
C3,-0.225,-0.454,-0.230
C4,-0.371,-1.005,1.126
C5,-1.448,-1.857,1.400
C6,-1.639,-2.410,2.656
C7,-0.736,-2.148,3.688
N8,-0.950,-2.656,4.970
C9,0.360,-1.324,3.421
C10,0.536,-0.765,2.164
Si11,0.355,1.180,-2.424
C12,2.122,1.626,-2.851
C13,-0.738,2.664,-2.749
C14,-0.211,-0.249,-3.487
H15,1.840,1.702,0.531
H16,0.270,1.702,1.334
H17,0.583,2.788,-0.021
H18,-0.608,-1.111,-1.007
H19,-2.153,-2.082,0.610
H20,-2.491,-3.051,2.841
H21,-0.116,-2.745,5.525
H22,-1.498,-3.500,4.995
H23,1.080,-1.126,4.204
H24,1.411,-0.158,1.983
H25,2.209,1.934,-3.894
H26,2.478,2.451,-2.232
H27,2.790,0.778,-2.693
H28,-1.783,2.431,-2.540
H29,-0.455,3.515,-2.128
H30,-0.665,2.979,-3.792
H31,-1.249,-0.515,-3.282
H32,0.404,-1.135,-3.332
H33,-0.143,0.024,-4.542

Bonds of each atom but hydrogen, with their lengths:
C1: C2 1.512, H15 1.092, H16 1.089, H17 1.091
C2: C1 1.512, C3 1.349, Si11 1.869
C3: C2 1.349, C4 1.471, H18 1.087
C4: C3 1.471, C5 1.400, C10 1.399
C5: C4 1.400, C6 1.386, H19 1.082
C6: C5 1.386, C7 1.396, H20 1.082
C7: C6 1.396, N8 1.395, C9 1.397
N8: C7 1.395, H21 1.006, H22 1.007
C9: C7 1.397, C10 1.387, H23 1.082
C10: C4 1.399, C9 1.387, H24 1.080
Si11: C2 1.869, C12 1.872, C13 1.872, C14 1.869
C12: Si11 1.872, H25 1.091, H26 1.091, H27 1.091
C13: Si11 1.872, H28 1.091, H29 1.091, H30 1.092
C14: Si11 1.869, H31 1.091, H32 1.090, H33 1.092

Double bond: C2=C3
Aromatic bonds: C4:C5, C4:C10, C5:C6, C6:C7, C7:C9, C9:C10

C2=C3 E: Si11 and C4 on opposite sides

SMILES: C/C(=C\c1ccc(N)cc1)[Si](C)(C)C

---

atom,x (Å),y (Å),z (Å)
C1,-0.476,-3.729,3.296
C2,-1.397,-3.116,2.819
C3,-2.509,-2.370,2.235
C4,-2.151,-1.560,1.017
C5,-0.936,-1.477,0.477
C6,-0.578,-0.655,-0.701
C7,-1.428,0.497,-1.157
C8,-0.095,0.764,-0.511
C9,1.047,1.281,-1.321
C10,1.278,2.810,-1.408
C11,2.797,2.534,-1.379
C12,2.484,1.154,-0.761
H13,0.330,-4.272,3.722
H14,-3.305,-3.072,1.977
H15,-2.929,-1.710,2.998
H16,-2.977,-1.018,0.571
H17,-0.127,-2.042,0.929
H18,-0.061,-1.195,-1.485
H19,-1.507,0.668,-2.221
H20,-2.318,0.730,-0.592
H21,-0.137,1.126,0.511
H22,1.007,0.859,-2.328
H23,0.950,3.294,-0.487
H24,0.862,3.344,-2.260
H25,3.429,3.215,-0.814
H26,3.198,2.432,-2.387
H27,2.470,1.207,0.329
H28,3.080,0.299,-1.069

Bonds of each atom but hydrogen, with their lengths:
C1: C2 1.205, H13 1.061
C2: C1 1.205, C3 1.461
C3: C2 1.461, C4 1.506, H14 1.092, H15 1.093
C4: C3 1.506, C5 1.332, H16 1.084
C5: C4 1.332, C6 1.480, H17 1.085
C6: C5 1.480, C7 1.503, C8 1.511, H18 1.083
C7: C6 1.503, C8 1.505, H19 1.081, H20 1.080
C8: C6 1.511, C7 1.505, C9 1.492, H21 1.085
C9: C8 1.492, C10 1.549, C12 1.547, H22 1.093
C10: C9 1.549, C11 1.544, H23 1.091, H24 1.088
C11: C10 1.544, C12 1.544, H25 1.087, H26 1.090
C12: C9 1.547, C11 1.544, H27 1.091, H28 1.087

Double bond: C4=C5
Triple bond: C1#C2

C4=C5 E: C3 and C6 on opposite sides

SMILES: C#CC/C=C/[C@H]1C[C@@H]1C1CCC1